Tautomers (computed, gas phase, 298.15 K, ±2 kJ/mol)

tautomer A,tautomer B,ΔH (A to B) (kJ/mol),ΔG (A to B) (kJ/mol),B at equilibrium (%)
CN(C)N1CC(Br)C=C1O,CN(C)N1CC(Br)CC1=O,-81.1,-81.8,>99
CN(C)N1CC(=C(O)O)CC1=O,CN(C)N1CC(C(=O)O)CC1=O,-100.3,-96.4,>99
CN(C)N1CC(=C(O)O)C=C1O,CN(C)N1CC(C(=O)O)CC1=O,-185.0,-184.8,>99
CN(C)N1CC(C(=O)O)C=C1O,CN(C)N1CC(C(=O)O)CC1=O,-89.6,-92.0,>99